Calculated bond lengths and angles (gas phase, atoms numbered as in the SMILES, hydrogens last):

N#C/C(=N\O[C@@H](O)c1ccco1)c1nncnc1Cl

bond: length (Å)
N1#C2: 1.157
C2-C3: 1.438
C3=N4: 1.285
N4-O5: 1.361
O5-C6: 1.451
C6-O7: 1.374
C6-C8: 1.494
C8:C9: 1.355
C9:C10: 1.431
C10:C11: 1.355
C11:O12: 1.360
C3-C13: 1.475
C13:N14: 1.329
N14:N15: 1.327
N15:C16: 1.326
C16:N17: 1.338
N17:C18: 1.310
C18-Cl19: 1.713
O12:C8: 1.360
C18:C13: 1.411

angle: value (degrees)
N1-C2-C3: 178.2
C2-C3-N4: 122.9
C2-C3-C13: 118.5
N4-C3-C13: 118.6
C3-N4-O5: 112.8
N4-O5-C6: 108.3
O5-C6-O7: 111.5
O5-C6-C8: 110.1
O7-C6-C8: 113.0
C6-C8-C9: 133.0
C6-C8-O12: 116.4
C9-C8-O12: 110.6
C8-C9-C10: 106.1
C9-C10-C11: 106.1

N#C/C(=N/c1cc(O)cc2ccccc12)[C@@H](O)C1CCOCC1

bond: length (Å)
N1#C2: 1.157
C2-C3: 1.453
C3=N4: 1.274
N4-C5: 1.413
C5:C6: 1.371
C6:C7: 1.411
C7-O8: 1.362
C7:C9: 1.370
C9:C10: 1.417
C10:C11: 1.417
C11:C12: 1.371
C12:C13: 1.411
C13:C14: 1.372
C14:C15: 1.415
C3-C16: 1.526
C16-O17: 1.412
C16-C18: 1.528
C18-C19: 1.527
C19-C20: 1.521
C20-O21: 1.415
O21-C22: 1.415
C22-C23: 1.520
C15:C5: 1.425
C23-C18: 1.526
C15:C10: 1.418

angle: value (degrees)
N1-C2-C3: 179.1
C2-C3-N4: 116.2
C2-C3-C16: 116.1
N4-C3-C16: 127.6
C3-N4-C5: 119.9
N4-C5-C6: 120.6
N4-C5-C15: 118.2
C6-C5-C15: 121.1
C5-C6-C7: 119.9
C6-C7-O8: 115.3
C6-C7-C9: 121.0
O8-C7-C9: 123.6
C7-C9-C10: 119.9
C9-C10-C11: 121.5

N#C/C(=N/c1cnnc([C@@](N)(O)c2ncccn2)n1)c1nnsn1

bond: length (Å)
N1#C2: 1.157
C2-C3: 1.446
C3=N4: 1.275
N4-C5: 1.403
C5:C6: 1.399
C6:N7: 1.321
N7:N8: 1.335
N8:C9: 1.326
C9-C10: 1.521
C10-N11: 1.436
C10-O12: 1.414
C10-C13: 1.531
C13:N14: 1.335
N14:C15: 1.332
C15:C16: 1.390
C16:C17: 1.381
C17:N18: 1.337
C9:N19: 1.337
C3-C20: 1.486
C20:N21: 1.361
N21:N22: 1.299
N22:S23: 1.648
S23:N24: 1.605
N19:C5: 1.316
N24:C20: 1.322
N18:C13: 1.328

angle: value (degrees)
N1-C2-C3: 178.6
C2-C3-N4: 118.2
C2-C3-C20: 115.9
N4-C3-C20: 125.8
C3-N4-C5: 117.7
N4-C5-C6: 120.8
N4-C5-N19: 117.9
C6-C5-N19: 121.3
C5-C6-N7: 120.5
C6-N7-N8: 118.7
N7-N8-C9: 118.4
N8-C9-C10: 116.2
N8-C9-N19: 126.3
C10-C9-N19: 117.4

N#CC(=O)[C@@H]1CC[C@@H]2[C@@H](CCC[C@H]2NC[C@@H]2CCCN2)[C@H]1S

bond: length (Å)
N1#C2: 1.157
C2-C3: 1.482
C3=O4: 1.205
C3-C5: 1.505
C5-C6: 1.542
C6-C7: 1.522
C7-C8: 1.527
C8-C9: 1.538
C9-C10: 1.530
C10-C11: 1.526
C11-C12: 1.523
C12-C13: 1.528
C13-N14: 1.461
N14-C15: 1.454
C15-C16: 1.528
C16-C17: 1.526
C17-C18: 1.543
C18-C19: 1.540
C19-N20: 1.467
C9-C21: 1.534
C21-S22: 1.826
C21-C5: 1.525
C13-C8: 1.533
N20-C16: 1.459

angle: value (degrees)
N1-C2-C3: 178.0
C2-C3-O4: 119.6
C2-C3-C5: 114.5
O4-C3-C5: 125.8
C3-C5-C6: 106.9
C3-C5-C21: 112.1
C6-C5-C21: 110.9
C5-C6-C7: 110.8
C6-C7-C8: 110.9
C7-C8-C9: 111.7
C7-C8-C13: 112.3
C9-C8-C13: 111.3
C8-C9-C10: 111.3
C8-C9-C21: 109.7

N#CC(=O)[C@@H]1CC[C@H]2[C@@H](CCC[C@@H]2NC[C@H]2CCCN2)[C@H]1S

bond: length (Å)
N1#C2: 1.158
C2-C3: 1.487
C3=O4: 1.204
C3-C5: 1.513
C5-C6: 1.524
C6-C7: 1.525
C7-C8: 1.528
C8-C9: 1.535
C9-C10: 1.526
C10-C11: 1.522
C11-C12: 1.523
C12-C13: 1.529
C13-N14: 1.465
N14-C15: 1.460
C15-C16: 1.519
C16-C17: 1.532
C17-C18: 1.533
C18-C19: 1.553
C19-N20: 1.469
C9-C21: 1.534
C21-S22: 1.830
C21-C5: 1.539
C13-C8: 1.534
N20-C16: 1.462

angle: value (degrees)
N1-C2-C3: 178.6
C2-C3-O4: 118.9
C2-C3-C5: 114.9
O4-C3-C5: 126.2
C3-C5-C6: 111.7
C3-C5-C21: 110.6
C6-C5-C21: 111.9
C5-C6-C7: 112.5
C6-C7-C8: 112.9
C7-C8-C9: 110.6
C7-C8-C13: 111.2
C9-C8-C13: 109.7
C8-C9-C10: 112.7
C8-C9-C21: 111.8